Computed electron affinities of radicals (gas phase, 298.15 K, machine-learned potential, ±0.02 eV)

radical: anion | electron affinity (eV)
CC(O[O])c1ccc(N)cc1: CC(O[O-])c1ccc(N)cc1 | 1.402
CSCC(N)[CH]C(N)=O: CSCC(N)[CH-]C(N)=O | 1.794
[CH2]C(=O)Nc1ccc2c(C(C)(C)C)c[nH]c2c1: [CH2-]C(=O)Nc1ccc2c(C(C)(C)C)c[nH]c2c1 | 1.858
O=C[C]1CCN(F)C1: O=C[C-]1CCN(F)C1 | 1.936
CC(OO)c1ccc([NH])cc1: CC(OO)c1ccc([NH-])cc1 | 1.990
O=C([CH]Br)c1cccc(S)c1: O=C([CH-]Br)c1cccc(S)c1 | 2.467
CC(=O)[N]c1ccc2c(C(C)(C)C)c[nH]c2c1: CC(=O)[N-]c1ccc2c(C(C)(C)C)c[nH]c2c1 | 2.498
CC(=O)Nc1ccc2c(c1)[N]C=C2C(C)(C)C: CC(=O)Nc1ccc2c(C(C)(C)C)c[n-]c2c1 | 2.609
O=C(CBr)c1cccc([S])c1: O=C(CBr)c1cccc([S-])c1 | 2.808
[O]c1ccccc1SC1CCCCC1O: [O-]c1ccccc1SC1CCCCC1O | 2.926
COC(=O)[CH]C(=O)c1cccc(Cl)c1: COC(=O)[CH-]C(=O)c1cccc(Cl)c1 | 3.078
CSCC(N)CC([NH])=O: CSCC(N)CC([NH-])=O | 3.134